Bonds broken and formed (calculated, gas phase, 298.15 K, bond dissociation enthalpies in kcal/mol, from a machine-learned potential, ±0.5 kcal/mol):

CC(CS)CCN + chlorine, ClCl → CC(CS)C(Cl)CN + hydrogen chloride, Cl: ΔH -32.5 kcal/mol
  broken: C-H in CC(CS)CCN 99.0, Cl-Cl in chlorine, ClCl 57.8
  formed: C-Cl in CC(CS)C(Cl)CN 86.3, H-Cl in hydrogen chloride, Cl 103.0